Calculated enthalpies of isomers of C10H17NO (gas phase, 298.15 K, machine-learned potential, ±0.2 kcal/mol)

{"isomer": "CC(C)(C)/C=N/C(=O)CC1CC1", "relative_enthalpy_kcal_per_mol": 0.0}
{"isomer": "CC(C)(C)/C=N\\C(=O)CC1CC1", "relative_enthalpy_kcal_per_mol": 3.1}